Computed bond dissociation enthalpies (gas phase, 298.15 K, ±0.5 kcal/mol)

O=CCCCOC(F)(F)F

bond: radicals formed | bond dissociation enthalpy (kcal/mol)
- C-C: formyl radical, [CH]=O + [CH2]CCOC(F)(F)F | 84.5
- C-C: [CH2]C=O + [CH2]COC(F)(F)F | 84.7
- C-H: O=[C]CCCOC(F)(F)F + hydrogen atom, [H] | 89.9
- C-C: [CH2]CC=O + [CH2]OC(F)(F)F | 91.7
- C-H: O=C[CH]CCOC(F)(F)F + hydrogen atom, [H] | 92.0
- C-H: O=CCC[CH]OC(F)(F)F + hydrogen atom, [H] | 99.6
- C-O: [CH2]CCC=O + [O]C(F)(F)F | 100.2
- C-H: O=CC[CH]COC(F)(F)F + hydrogen atom, [H] | 101.1
- C-O: [O]CCCC=O + F[C](F)F | 105.0
- C-F: O=CCCCO[C](F)F + fluorine atom, [F] | 128.4

NNc1n[nH]c(F)n1

- N-N: amino radical, [NH2] + [NH]c1n[nH]c(F)n1 | 58.5
- N-H: N[N]c1n[nH]c(F)n1 + hydrogen atom, [H] | 76.9
- N-H: [NH]Nc1n[nH]c(F)n1 + hydrogen atom, [H] | 82.6
- N-H: NNC1=N[N]C(F)=N1 + hydrogen atom, [H] | 87.9
- C-N: [NH]N + Fc1n[c]n[nH]1 | 94.7
- C-F: NNc1n[c][nH]n1 + fluorine atom, [F] | 129.8